# Tautomeric equilibria, calculated (isolated molecules, 298.15 K, ±1.2 to 3 kJ/mol)

| tautomer A | tautomer B | ΔH (A to B) (kJ/mol) | ΔG (A to B) (kJ/mol) |
| --- | --- | --- | --- |
| CC(O)CCC(=N)O | CC(O)CCC(N)=O | -54 | -55 |
| CC(O)CC=C(N)O | CC(O)CCC(N)=O | -89 | -90 |
| CN(Cc1ccc(F)cc1)C(O)=Cc1ccco1 | CN(Cc1ccc(F)cc1)C(=O)Cc1ccco1 | -66 | -68 |
| C=C(C)C#CO | C=C(C)C=C=O | -134 | -130 |
| CC(O)=NCC(N)CCO | CC(=O)NCC(N)CCO | -46 | -49 |
| C=C(O)NCC(N)CCO | CC(=O)NCC(N)CCO | -103 | -102 |
| C=C(O)NC1CC=C(O)C(=C(O)OC)C1 | COC(=O)C1CC(NC(C)=O)CCC1=O | -216 | -222 |
| COC(O)=C1CC(NC(C)=O)CC=C1O | COC(=O)C1CC(NC(C)=O)CCC1=O | -111 | -113 |
| C=C(O)OC(O)CCCl | CC(=O)OC(O)CCCl | -118 | -123 |
| N#CCC1=C(O)N=C(O)C1 | N#CCC1CC(=O)NC1=O | -128 | -127 |
| N#CCC1CC(=O)N=C1O | N#CCC1CC(=O)NC1=O | -71 | -70 |
| N#CCC1=C(O)NC(=O)C1 | N#CCC1CC(=O)NC1=O | -89 | -88 |
| N#CCC1CC(O)=NC1=O | N#CCC1CC(=O)NC1=O | -64 | -63 |
| NCCOC(O)=CCF | NCCOC(=O)CCF | -94 | -95 |
| CC=CC=[N+]([O-])O | CC=CC[N+](=O)[O-] | -27 | -28 |
| N=C(O)N(N)C1CN(C(N)B(O)O)C(F)O1 | NC(=O)N(N)C1CN(C(N)B(O)O)C(F)O1 | -112 | -111 |
| N=C(O)CNC(O)=C(N)CN | NCC(N)C(=O)NCC(N)=O | -151 | -151 |
| NC=C(N)C(O)NC=C(N)O | NCC(N)C(=O)NCC(N)=O | -194 | -191 |
| NCC(N)=C(O)NCC(N)=O | NCC(N)C(=O)NCC(N)=O | -100 | -100 |
| NC=C(N)C(O)NCC(N)=O | NCC(N)C(=O)NCC(N)=O | -105 | -101 |
| N#CC1=C(O)NC(=O)C1 | N#CC1CC(=O)NC1=O | -55 | -55 |
| N#CC1CC(O)=NC1=O | N#CC1CC(=O)NC1=O | -62 | -62 |
| N#CC1CC(=O)N=C1O | N#CC1CC(=O)NC1=O | -66 | -67 |
| N#CC1C=C(O)NC1=O | N#CC1CC(=O)NC1=O | -95 | -94 |